# Computed geometry of C/C=C/C=C\C=C/C(C)C, C10H16 (isolated molecules, Å, at the energy minimum)

Rotational constants (GHz): 4.382, 0.379, 0.377

26
C/C=C/C=C\C=C/C(C)C
C 0.582 -4.226 2.936
C 0.942 -3.558 1.651
C 0.514 -2.342 1.279
C 0.887 -1.729 0.020
C 0.508 -0.513 -0.430
C -0.352 0.420 0.274
C -0.735 1.628 -0.174
C -0.377 2.281 -1.475
C -1.639 2.540 -2.296
C 0.369 3.589 -1.218
H 1.473 -4.451 3.524
H 0.074 -5.175 2.755
H -0.074 -3.597 3.536
H 1.597 -4.102 0.977
H -0.139 -1.796 1.950
H 1.537 -2.321 -0.615
H 0.879 -0.209 -1.400
H -0.715 0.116 1.248
H -1.383 2.220 0.467
H 0.275 1.622 -2.049
H -1.392 3.025 -3.240
H -2.166 1.612 -2.512
H -2.320 3.196 -1.750
H 0.623 4.079 -2.158
H -0.254 4.275 -0.640
H 1.287 3.416 -0.658